## Bond dissociation enthalpy by substituent (computed, isolated molecules, 298.15 K, ±0.03 eV)

{"substituent": "isopropyl", "molecule": "CC(C)CS(=O)(=O)NCCc1ccccc1", "product": "CC(C)C[S](=O)=O + [NH]CCc1ccccc1", "bond_dissociation_enthalpy_ev": 3.267}
{"substituent": "hydroxy", "molecule": "O=S(=O)(CO)NCCc1ccccc1", "product": "O=[S](=O)CO + [NH]CCc1ccccc1", "bond_dissociation_enthalpy_ev": 3.290}
{"substituent": "cyclopropyl", "molecule": "O=S(=O)(CC1CC1)NCCc1ccccc1", "product": "O=[S](=O)CC1CC1 + [NH]CCc1ccccc1", "bond_dissociation_enthalpy_ev": 3.303}
{"substituent": "ethyl", "molecule": "CCCS(=O)(=O)NCCc1ccccc1", "product": "CCC[S](=O)=O + [NH]CCc1ccccc1", "bond_dissociation_enthalpy_ev": 3.319}
{"substituent": "H", "molecule": "CS(=O)(=O)NCCc1ccccc1", "product": "C[S](=O)=O + [NH]CCc1ccccc1", "bond_dissociation_enthalpy_ev": 3.321}
{"substituent": "hydroxymethyl", "molecule": "O=S(=O)(CCO)NCCc1ccccc1", "product": "O=[S](=O)CCO + [NH]CCc1ccccc1", "bond_dissociation_enthalpy_ev": 3.328}
{"substituent": "acetoxy", "molecule": "CC(=O)OCS(=O)(=O)NCCc1ccccc1", "product": "CC(=O)OC[S](=O)=O + [NH]CCc1ccccc1", "bond_dissociation_enthalpy_ev": 3.338}
{"substituent": "mercapto", "molecule": "O=S(=O)(CS)NCCc1ccccc1", "product": "O=[S](=O)CS + [NH]CCc1ccccc1", "bond_dissociation_enthalpy_ev": 3.360}
{"substituent": "ethynyl", "molecule": "C#CCS(=O)(=O)NCCc1ccccc1", "product": "C#CC[S](=O)=O + [NH]CCc1ccccc1", "bond_dissociation_enthalpy_ev": 3.380}
{"substituent": "bromo", "molecule": "O=S(=O)(CBr)NCCc1ccccc1", "product": "O=[S](=O)CBr + [NH]CCc1ccccc1", "bond_dissociation_enthalpy_ev": 3.415}
{"substituent": "methylsulfonyl", "molecule": "CS(=O)(=O)CS(=O)(=O)NCCc1ccccc1", "product": "CS(=O)(=O)C[S](=O)=O + [NH]CCc1ccccc1", "bond_dissociation_enthalpy_ev": 3.516}
{"substituent": "nitro", "molecule": "O=[N+]([O-])CS(=O)(=O)NCCc1ccccc1", "product": "O=[N+]([O-])C[S](=O)=O + [NH]CCc1ccccc1", "bond_dissociation_enthalpy_ev": 3.550}